Conformers of C#CN(NC(=O)O)[C@]1(C)C[C@H](NS(=O)(=O)[C@@H]2NCCCCO2)CO1 (computed, gas phase, atoms numbered as in the SMILES, hydrogens last, from a machine-learned potential, ±0.1 kcal/mol):

| conformer | shape | ΔE (kcal/mol) |
| --- | --- | --- |
| 1 | C2-N3-N4-C5 58°; N3-N4-C5-O6 12°; N4-C5-O7-H27 -179°; C2-N3-C8-C9 146°; C10-C11-N12-S13 74° | 0.00 |
| 2 | C2-N3-N4-C5 -48°; N3-N4-C5-O6 -13°; N4-C5-O7-H27 178°; C2-N3-C8-C9 81°; C10-C11-N12-S13 130°; hydrogen bond N17-H···O14 2.30 Å | 1.87 |
| 3 | C2-N3-N4-C5 94°; N3-N4-C5-O6 -164°; N4-C5-O7-H27 178°; C2-N3-C8-C9 -37°; C10-C11-N12-S13 70°; hydrogen bond N17-H···O14 2.29 Å | 2.53 |
| 4 | C2-N3-N4-C5 -105°; N3-N4-C5-O6 168°; N4-C5-O7-H27 -178°; C2-N3-C8-C9 54°; C10-C11-N12-S13 152° | 2.95 |
| 5 | C2-N3-N4-C5 -103°; N3-N4-C5-O6 -11°; N4-C5-O7-H27 178°; C2-N3-C8-C9 174°; C10-C11-N12-S13 81° | 5.97 |